Conformers, computed (gas phase, atoms numbered as in the SMILES, hydrogens last, ±0.004 eV):

**CN(C)C(=O)N(B(O)OB(O)O)C(=O)c1nnn(/C=N\O)n1**

conformer	shape	energy above the lowest (eV)
1	C1-N2-C4-O5 9°; N2-C4-N6-B7 73°; C4-N6-B7-O8 164°; N6-B7-O8-H29 -4°; N6-B7-O9-B10 180°; hydrogen bond O8-H···O14 1.80 Å; hydrogen bond O11-H···O8 2.00 Å; hydrogen bond O21-H···N22 1.81 Å	0.000
2	C1-N2-C4-O5 3°; N2-C4-N6-B7 70°; C4-N6-B7-O8 166°; N6-B7-O8-H29 -4°; N6-B7-O9-B10 160°; hydrogen bond O8-H···O14 1.81 Å	0.331
3	C1-N2-C4-O5 -4°; N2-C4-N6-B7 123°; C4-N6-B7-O8 -179°; N6-B7-O8-H29 1°; N6-B7-O9-B10 -26°; hydrogen bond O8-H···O14 1.84 Å; hydrogen bond O21-H···N22 1.86 Å	0.415
4	C1-N2-C4-O5 -4°; N2-C4-N6-B7 59°; C4-N6-B7-O8 -15°; N6-B7-O8-H29 -1°; N6-B7-O9-B10 -48°	0.544
5	C1-N2-C4-O5 -178°; N2-C4-N6-B7 84°; C4-N6-B7-O8 3°; N6-B7-O8-H29 180°; N6-B7-O9-B10 -173°; hydrogen bond O8-H···O12 2.03 Å	0.568

**CN(C)C(=O)N(C(=O)Br)c1nnc(Cl)o1**

conformer	shape	energy above the lowest (eV)
1	C1-N2-C4-O5 -168°; N2-C4-N6-C7 60°; C4-N6-C7-O8 -7°; C4-N6-C10-N11 85°	0.000
2	C1-N2-C4-O5 167°; N2-C4-N6-C7 -56°; C4-N6-C7-O8 0°; C4-N6-C10-N11 104°	0.076
3	C1-N2-C4-O5 -176°; N2-C4-N6-C7 83°; C4-N6-C7-O8 177°; C4-N6-C10-N11 61°	0.082
4	C1-N2-C4-O5 -179°; N2-C4-N6-C7 -137°; C4-N6-C7-O8 -148°; C4-N6-C10-N11 13°	0.120